Electron affinities of radicals, computed (isolated molecules, 298.15 K, ±0.5 kcal/mol)

radical	anion	electron affinity (kcal/mol)
[CH2]C(=O)CC(=O)N(C)CC#N	[CH2-]C(=O)CC(=O)N(C)CC#N	60.2
CC(=O)[CH]C(=O)N(C)CC#N	CC(=O)[CH-]C(=O)N(C)CC#N	69.1
CC(=O)CC(=O)N(C)[CH]C#N	CC(=O)CC(=O)N(C)[CH-]C#N	42.9
[CH2]C(=O)CC(=O)N(C)CC(=O)O	[CH2-]C(=O)CC(=O)N(C)CC(=O)O	58.9
CC(=O)[CH]C(=O)N(C)CC(=O)O	CC(=O)[CH-]C(=O)N(C)CC(=O)O	61.8
CC(=O)CC(=O)N(C)[CH]C(=O)O	CC(=O)CC(=O)N(C)[CH-]C(=O)O	53.5
CC(=O)CC(=O)N(C)CC([O])=O	CC(=O)CC(=O)N(C)CC(=O)[O-]	96.2
[CH2]C(=O)CC(=O)N(C)CC(C)=O	[CH2-]C(=O)CC(=O)N(C)CC(C)=O	55.4
CC(=O)[CH]C(=O)N(C)CC(C)=O	CC(=O)[CH-]C(=O)N(C)CC(C)=O	65.6
CC(=O)[CH]N(C)C(=O)CC(C)=O	CC(=O)[CH-]N(C)C(=O)CC(C)=O	56.8
[CH2]C(=O)CN(C)C(=O)CC(C)=O	[CH2-]C(=O)CN(C)C(=O)CC(C)=O	57.4
[CH2]C(=O)CC(=O)N(C)CC(C)C	[CH2-]C(=O)CC(=O)N(C)CC(C)C	49.9
CC(=O)[CH]C(=O)N(C)CC(C)C	CC(=O)[CH-]C(=O)N(C)CC(C)C	59.0
[CH2]C(=O)CC(=O)N(C)CC(F)(F)F	[CH2-]C(=O)CC(=O)N(C)CC(F)(F)F	56.9
CC(=O)[CH]C(=O)N(C)CC(F)(F)F	CC(=O)[CH-]C(=O)N(C)CC(F)(F)F	65.6
[CH2]C(=O)CC(=O)N(C)CCc1ccccc1	[CH2-]C(=O)CC(=O)N(C)CCc1ccccc1	50.0
CC(=O)[CH]C(=O)N(C)CCc1ccccc1	CC(=O)[CH-]C(=O)N(C)CCc1ccccc1	59.2